## Reaction enthalpies from bond strengths, computed (isolated molecules, 298.15 K, bond dissociation enthalpies in kJ/mol, machine-learned potential, ±2 kJ/mol)

COC(=O)C1COC(OC(C)=O)C1 + hydrogen, [H][H] → acetic acid, CC(=O)O + COC(=O)C1CCOC1: ΔH -36.1 kJ/mol
  broken: O-C in COC(=O)C1COC(OC(C)=O)C1 380.6, H-H in hydrogen, [H][H] 435.4
  formed: O-H in acetic acid, CC(=O)O 457.3, C-H in COC(=O)C1CCOC1 394.8

COC(=O)C1COC(SC)C1 + chloromethane, CCl → methyl acetate, COC(C)=O + CSC1CC(Cl)CO1: ΔH -8.5 kJ/mol
  broken: C-C in COC(=O)C1COC(SC)C1 382.7, C-Cl in chloromethane, CCl 349.7
  formed: C-C in methyl acetate, COC(C)=O 395.3, C-Cl in CSC1CC(Cl)CO1 345.6